Computed conformers (gas phase, atoms numbered as in the SMILES, hydrogens last, machine-learned potential, ±0.1 kcal/mol)

O=C(Nc1ncccn1)C1(SCc2ncns2)CCCC1:

conformer,shape,relative energy (kcal/mol)
1,O1-C2-N3-C4 1°; C2-N3-C4-N5 26°; O1-C2-C10-S11 130°; C2-C10-S11-C12 -55°; C10-S11-C12-C13 -83°,0.00
2,O1-C2-N3-C4 -2°; C2-N3-C4-N5 -35°; O1-C2-C10-S11 -89°; C2-C10-S11-C12 -48°; C10-S11-C12-C13 -74°; hydrogen bond N3-H···N14 2.02 Å,0.49
3,O1-C2-N3-C4 2°; C2-N3-C4-N5 24°; O1-C2-C10-S11 141°; C2-C10-S11-C12 -63°; C10-S11-C12-C13 165°,0.58
4,O1-C2-N3-C4 0°; C2-N3-C4-N5 -163°; O1-C2-C10-S11 98°; C2-C10-S11-C12 114°; C10-S11-C12-C13 -86°; hydrogen bond N3-H···N14 1.97 Å,0.69
5,O1-C2-N3-C4 1°; C2-N3-C4-N5 23°; O1-C2-C10-S11 134°; C2-C10-S11-C12 -58°; C10-S11-C12-C13 -179°,1.07

N[C@](O)(C[C@H]1CO1)c1ccncc1:

conformer,shape,relative energy (kcal/mol)
1,H14-N1-C2-O3 54°; N1-C2-O3-H16 -150°; N1-C2-C4-C5 -175°; C2-C4-C5-C6 -132°; N1-C2-C8-C9 -134°; hydrogen bond O3-H···O7 1.95 Å,0.00
2,H14-N1-C2-O3 -51°; N1-C2-O3-H16 -47°; N1-C2-C4-C5 75°; C2-C4-C5-C6 -133°; N1-C2-C8-C9 42°; hydrogen bond N1-H···O7 2.18 Å,1.87
3,H14-N1-C2-O3 -134°; N1-C2-O3-H16 21°; N1-C2-C4-C5 55°; C2-C4-C5-C6 -146°; N1-C2-C8-C9 56°; hydrogen bond N1-H···O7 2.14 Å,1.97
4,H14-N1-C2-O3 -68°; N1-C2-O3-H16 61°; N1-C2-C4-C5 179°; C2-C4-C5-C6 96°; N1-C2-C8-C9 37°,2.18
5,H14-N1-C2-O3 49°; N1-C2-O3-H16 69°; N1-C2-C4-C5 -63°; C2-C4-C5-C6 -153°; N1-C2-C8-C9 26°,2.77